Bond dissociation enthalpy by substituent, calculated (gas phase, 298.15 K, ±0.4 kcal/mol)

| substituent | molecule | product | bond dissociation enthalpy (kcal/mol) |
| --- | --- | --- | --- |
| 4-fluorophenyl | O=C[SiH2]Cc1ccc(F)cc1 | O=C[SiH2][CH]c1ccc(F)cc1 + [H] | 88.3 |
| cyclopropyl | O=C[SiH2]CC1CC1 | O=C[SiH2][CH]C1CC1 + [H] | 94.5 |
| nitro | O=C[SiH2]C[N+](=O)[O-] | O=C[SiH2][CH][N+](=O)[O-] + [H] | 96.7 |
| carboxymethyl | O=C[SiH2]CCC(=O)O | O=C[SiH2][CH]CC(=O)O + [H] | 97.0 |
| methoxymethyl | COCC[SiH2]C=O | COC[CH][SiH2]C=O + [H] | 97.5 |
| H | C[SiH2]C=O | [CH2][SiH2]C=O + [H] | 101.6 |